**Calculated heats of reaction (gas phase, 298.15 K, ±0.7 kcal/mol)**

reaction: type, ΔH (kcal/mol), Gibbs energy of reaction (kcal/mol)
CC(=O)Sc1ccc([N+](=O)[O-])c(P(C)C)n1 + water (O) = CC(=O)Sc1cccc(P(C)C)n1 + nitric acid (O[N+](=O)[O-]): reverse of the nitration of the aromatic ring with nitric acid, 26.6, 24.6
CC(=O)Sc1ccc(Cl)c(P(C)C)n1 + hydrogen chloride (Cl) = CC(=O)Sc1cccc(P(C)C)n1 + chlorine (ClCl): reverse of the chlorination of the aromatic ring, 28.1, 27.3
CC(=O)Sc1conc1Cl + hydrogen chloride (Cl) = CC(=O)Sc1cnoc1 + chlorine (ClCl): reverse of the chlorination of the aromatic ring, 26.2, 25.5
O=C(CCl)Sc1cnoc1 + hydrogen chloride (Cl) = CC(=O)Sc1cnoc1 + chlorine (ClCl): reverse of the chlorination of a saturated carbon, 21.7, 20.4
ethane (CC) + O=CSc1nnns1 = CC(=O)Sc1nnns1 + methane (C): reverse of the exchange of groups with methane, -13.6, -12.9
O=C(CCl)Sc1nnns1 + hydrogen chloride (Cl) = CC(=O)Sc1nnns1 + chlorine (ClCl): reverse of the chlorination of a saturated carbon, 23.1, 22.1
COC(C)(O)c1[nH]c(CN)nc1NCC(N)=O = CC(=O)c1[nH]c(CN)nc1NCC(N)=O + methanol (CO): reverse of the addition of methanol to the carbonyl group, 0.2, -13.7
CC(=O)c1[nH]c(CN)nc1NCC(=O)O + ammonia (N) = CC(=O)c1[nH]c(CN)nc1NCC(N)=O + water (O): reverse of the hydrolysis of the C(=O)-N bond, -2.4, -2.7